## Bond strengths, computed (gas phase, 298.15 K, ±2 kJ/mol)

### NC12CCCC1(NC1CCNC1)CCC2

| bond | radicals formed | bond dissociation enthalpy (kJ/mol) |
| --- | --- | --- |
| C-N | [NH]C12CCCC1(N)CCC2 + [CH]1CCNC1 | 329 |
| C-N | NC12CCC[C]1CCC2 + [NH]C1CCNC1 | 340 |
| C-N | [NH2] + C1C[C]2CCCC2(NC2CCNC2)C1 | 370 |
| C-H | NC12CCCC1(N[C]1CCNC1)CCC2 + [H] | 372 |
| C-H | NC12CCCC1(NC1[CH]NCC1)CCC2 + [H] | 374 |
| N-H | NC12CCCC1(NC1CC[N]C1)CCC2 + [H] | 383 |
| C-H | NC12CCCC1(NC1C[CH]NC1)CCC2 + [H] | 386 |
| N-H | NC12CCCC1([N]C1CCNC1)CCC2 + [H] | 390 |
| C-H | NC12CCCC1(NC1[CH]CNC1)CCC2 + [H] | 406 |
| C-H | NC12CC[CH]C1(NC1CCNC1)CCC2 + [H] | 406 |
| C-H | NC12C[CH]CC1(NC1CCNC1)CCC2 + [H] | 407 |
| C-H | NC12[CH]CCC1(NC1CCNC1)CCC2 + [H] | 407 |
| N-H | [NH]C12CCCC1(NC1CCNC1)CCC2 + [H] | 419 |

### CC(C)(C)CSCO

| bond | radicals formed | bond dissociation enthalpy (kJ/mol) |
| --- | --- | --- |
| C-S | CC(C)(C)C[S] + [CH2]O | 299 |
| C-S | [CH2]C(C)(C)C + OC[S] | 314 |
| C-C | C[C](C)C + [CH2]SCO | 337 |
| C-C | [CH3] + C[C](C)CSCO | 358 |
| C-O | [CH2]SCC(C)(C)C + [OH] | 369 |
| C-H | CC(C)(C)CS[CH]O + [H] | 388 |
| C-H | CC(C)(C)[CH]SCO + [H] | 395 |
| C-H | [CH2]C(C)(C)CSCO + [H] | 430 |
| O-H | CC(C)(C)CSC[O] + [H] | 436 |

### CC(C)C1CCC(F)(Cl)C(F)C1(N)O

| bond | radicals formed | bond dissociation enthalpy (kJ/mol) |
| --- | --- | --- |
| C-Cl | CC(C)C1CC[C](F)C(F)C1(N)O + [Cl] | 358 |
| C-N | CC(C)C1CCC(F)(Cl)C(F)[C]1O + [NH2] | 359 |
| C-C | [CH3] + C[CH]C1CCC(F)(Cl)C(F)C1(N)O | 360 |
| C-C | C[CH]C + NC1(O)[CH]CCC(F)(Cl)C1F | 360 |
| C-O | CC(C)C1CCC(F)(Cl)C(F)[C]1N + [OH] | 382 |
| C-H | C[C](C)C1CCC(F)(Cl)C(F)C1(N)O + [H] | 397 |
| C-H | CC(C)[C]1CCC(F)(Cl)C(F)C1(N)O + [H] | 409 |
| C-H | CC(C)C1[CH]CC(F)(Cl)C(F)C1(N)O + [H] | 419 |
| C-H | CC(C)C1CCC(F)(Cl)[C](F)C1(N)O + [H] | 419 |
| C-H | CC(C)C1C[CH]C(F)(Cl)C(F)C1(N)O + [H] | 423 |
| C-H | [CH2]C(C)C1CCC(F)(Cl)C(F)C1(N)O + [H] | 424 |
| N-H | CC(C)C1CCC(F)(Cl)C(F)C1([NH])O + [H] | 431 |
| O-H | CC(C)C1CCC(F)(Cl)C(F)C1(N)[O] + [H] | 453 |
| C-F | CC(C)C1CC[C](Cl)C(F)C1(N)O + [F] | 463 |
| C-F | CC(C)C1CCC(F)(Cl)[CH]C1(N)O + [F] | 466 |